Geometry (calculated, gas phase, Å, at the energy minimum)

34
C10H12F3N5O4
F -0.334 1.825 4.175
F -0.982 2.721 2.337
C 0.852 -1.243 -1.546
C 1.377 -2.331 -2.470
N 1.704 -0.093 1.241
C -0.964 1.465 -0.842
C 0.089 1.407 0.042
H -2.449 0.188 1.075
C -0.096 1.891 2.880
O -1.249 -3.356 0.526
H 1.695 -0.700 -1.114
H -2.800 0.821 -1.322
N -0.900 2.583 -1.615
H -0.737 -1.465 1.527
H -1.329 -4.301 0.385
C 0.238 0.347 1.039
H 0.285 -0.504 -2.116
C -2.016 -0.355 0.228
C -0.044 -1.748 -0.448
F 1.114 2.427 2.698
H 0.563 -2.849 -2.970
N -0.361 -2.987 -0.501
H -2.635 -1.222 0.012
C -0.621 -0.857 0.633
C 0.190 3.206 -1.201
H 0.561 4.131 -1.606
H 1.948 -3.073 -1.915
O -0.186 0.636 2.391
N -1.922 0.484 -0.960
O 1.875 -1.182 1.749
O 2.584 0.685 0.903
H 2.024 -1.887 -3.224
H 1.706 2.779 0.212
N 0.819 2.556 -0.203
SMILES: CC/C(=N/O)[C@@H]1CNc2nc[nH]c2[C@]1(OC(F)(F)F)[N+](=O)[O-]

34
C10H12F3N5O4
F -2.495 -2.152 1.116
N 1.135 -1.308 -3.616
H 0.139 -0.119 2.961
F -0.865 -3.146 0.129
H 0.214 2.909 2.470
O -0.794 -0.954 0.602
O 1.473 -1.963 1.377
H -1.095 1.035 3.453
C -1.547 -2.003 0.210
H -0.056 1.036 -3.679
N 1.546 -0.890 0.807
N -1.561 2.139 0.659
H 1.274 -3.171 -1.031
C 1.426 -2.445 -3.010
C -0.502 1.280 -1.643
C -0.036 0.918 3.237
H -0.648 2.352 -1.730
O 2.500 -0.137 0.826
N 0.305 0.814 -2.765
C 0.247 0.999 -0.333
F -2.125 -1.805 -0.973
H 1.270 1.356 -0.453
H 1.813 -3.321 -3.498
N 1.179 -2.413 -1.684
O -2.059 2.796 1.792
H -1.485 0.803 -1.615
H 0.528 1.124 4.145
C -0.375 1.701 0.852
C 0.654 -1.159 -1.414
C 0.351 -0.529 -0.123
C 0.669 -0.503 -2.621
C 0.391 1.888 2.132
H -2.923 3.085 1.492
H 1.454 1.782 1.927
SMILES: CC/C(=N\O)[C@@H]1CNc2nc[nH]c2[C@@]1(OC(F)(F)F)[N+](=O)[O-]

32
C11H16N4O
C -1.163 -0.654 -0.093
C -0.263 0.451 -0.560
H -1.203 2.058 2.089
H -1.936 3.200 -0.082
C 2.750 -1.480 -0.447
C 1.562 -1.136 -1.295
H -0.680 -1.604 -0.312
H -0.140 -2.345 -3.411
C 2.400 -1.512 1.039
H 2.006 -0.551 1.370
C 1.672 1.311 -1.665
H 3.529 -0.733 -0.621
H 3.132 -2.444 -0.776
H -1.961 -1.582 1.656
C 0.961 0.215 -1.158
N 1.146 -2.033 -2.107
H -2.882 0.371 2.755
H 3.283 -1.736 1.634
C -1.554 -0.607 1.384
H 1.649 -2.275 1.242
C -2.588 0.461 1.707
C -2.099 1.879 1.482
H -2.865 2.574 1.823
O 0.027 -1.598 -2.833
H -3.482 0.297 1.102
H -2.073 -0.616 -0.700
C -0.643 1.809 -0.495
N -1.850 2.205 0.075
H 2.630 1.173 -2.150
N 1.227 2.555 -1.631
H -0.661 -0.458 1.997
N 0.071 2.805 -1.022
SMILES: CC/C(=N/O)c1cnnc2c1CCCCN2

36
C13H15ClN5OP
C 1.687 -0.751 -0.298
N 1.624 2.333 1.233
H 1.777 -0.383 1.659
C 3.086 -0.871 -0.506
N 1.085 -0.624 0.961
H 0.070 -0.755 -1.836
H 4.244 -1.110 -2.391
P 0.175 1.965 0.320
H -2.587 -2.505 -1.991
C -3.523 -1.191 -0.633
C 3.616 2.890 1.588
C -2.309 -0.673 -0.019
C 1.101 -0.817 -1.543
C -0.065 0.248 1.085
H -4.546 -4.035 -2.317
N 2.107 -0.967 -2.467
C -4.688 -3.050 -1.876
H 1.968 -1.014 -3.457
N 2.714 2.801 0.619
H -0.895 2.658 2.414
Cl 4.257 -0.823 0.746
C -3.395 -2.559 -1.256
N 1.775 2.103 2.543
O -4.552 -0.550 -0.632
H -2.043 2.486 1.061
H 4.611 3.245 1.388
C 3.033 2.454 2.785
H -0.998 3.907 1.149
H -3.032 -3.236 -0.479
C 3.322 -1.003 -1.851
H -0.234 0.405 2.151
H -5.475 -3.115 -1.127
H -5.031 -2.368 -2.650
H 3.449 2.376 3.774
C -1.053 2.840 1.353
C -1.278 -0.308 0.498
SMILES: CCC(=O)C#C[C@@H](Nc1c[nH]cc1Cl)[P@@](C)n1nccn1